Bond dissociation enthalpies, computed (gas phase, 298.15 K, from a machine-learned potential, ±0.6 kcal/mol)

**C=CC(CN)CC(C=C)CF**

bond: radicals formed, bond dissociation enthalpy (kcal/mol)
- C-F: [CH2]C(C=C)CC(C=C)CN + [F] (fluorine atom), 113.6
- C-H: [CH]=CC(CN)CC(C=C)CF + [H] (hydrogen atom), 111.1
- C-H: [CH]=CC(CF)CC(C=C)CN + [H] (hydrogen atom), 111.1
- C-H: C=[C]C(CF)CC(C=C)CN + [H] (hydrogen atom), 108.7
- C-H: C=[C]C(CN)CC(C=C)CF + [H] (hydrogen atom), 107.5
- C-C: [CH]=C (vinyl radical) + C=CC(CF)C[CH]CN, 101.2
- C-H: C=CC([CH]F)CC(C=C)CN + [H] (hydrogen atom), 100.5
- N-H: C=CC(C[NH])CC(C=C)CF + [H] (hydrogen atom), 100.4
- C-C: C=CC(CN)C[CH]CF + [CH]=C (vinyl radical), 100.0
- C-H: C=CC([CH]C(C=C)CF)CN + [H] (hydrogen atom), 99.7
- C-H: C=CC([CH]N)CC(C=C)CF + [H] (hydrogen atom), 93.5
- C-H: C=C[C](CN)CC(C=C)CF + [H] (hydrogen atom), 86.5
- C-N: [CH2]C(C=C)CC(C=C)CF + [NH2] (amino radical), 86.4
- C-H: C=C[C](CF)CC(C=C)CN + [H] (hydrogen atom), 84.4
- C-C: C=C[CH]CC(C=C)CN + [CH2]F, 77.4
- C-C: C=C[CH]CN + [CH2]C(C=C)CF, 76.7
- C-C: [CH2]C(C=C)CN + C=C[CH]CF, 75.7
- C-C: C=C[CH]CC(C=C)CF + [CH2]N, 68.6

**C=CC(CN)CC(C=C)[N+](=O)[O-]**

- C-H: [CH]=CC(CC(C=C)CN)[N+](=O)[O-] + [H] (hydrogen atom), 111.3
- C-H: [CH]=CC(CN)CC(C=C)[N+](=O)[O-] + [H] (hydrogen atom), 110.6
- C-H: C=[C]C(CC(C=C)CN)[N+](=O)[O-] + [H] (hydrogen atom), 109.7
- C-H: C=[C]C(CN)CC(C=C)[N+](=O)[O-] + [H] (hydrogen atom), 106.7
- C-H: C=CC([CH]C(C=C)[N+](=O)[O-])CN + [H] (hydrogen atom), 99.6
- N-H: C=CC(C[NH])CC(C=C)[N+](=O)[O-] + [H] (hydrogen atom), 99.3
- C-C: [CH]=C (vinyl radical) + C=CC(C[CH]CN)[N+](=O)[O-], 98.2
- C-C: C=CC(CN)C[CH][N+](=O)[O-] + [CH]=C (vinyl radical), 97.0
- C-H: C=CC([CH]N)CC(C=C)[N+](=O)[O-] + [H] (hydrogen atom), 91.9
- C-N: [CH2]C(C=C)CC(C=C)[N+](=O)[O-] + [NH2] (amino radical), 85.3
- C-H: C=C[C](CN)CC(C=C)[N+](=O)[O-] + [H] (hydrogen atom), 84.5
- C-H: C=C[C](CC(C=C)CN)[N+](=O)[O-] + [H] (hydrogen atom), 82.4
- C-C: C=C[CH]CN + [CH2]C(C=C)[N+](=O)[O-], 77.1
- C-C: [CH2]C(C=C)CN + C=C[CH][N+](=O)[O-], 74.9
- C-C: C=C[CH]CC(C=C)[N+](=O)[O-] + [CH2]N, 67.9
- C-N: C=C[CH]CC(C=C)CN + O=[N+][O-], 47.4

**C=CC(CN)CC(C=C)c1ccncc1**

- C-H: C=CC(CN)CC(C=C)c1[c]cncc1 + [H] (hydrogen atom), 112.6
- C-H: [CH]=CC(CN)CC(C=C)c1ccncc1 + [H] (hydrogen atom), 111.4
- C-H: [CH]=CC(CC(C=C)CN)c1ccncc1 + [H] (hydrogen atom), 111.1
- C-H: C=[C]C(CC(C=C)CN)c1ccncc1 + [H] (hydrogen atom), 108.0
- C-H: C=[C]C(CN)CC(C=C)c1ccncc1 + [H] (hydrogen atom), 107.9
- C-H: C=CC(CN)CC(C=C)c1c[c]ncc1 + [H] (hydrogen atom), 107.0
- N-H: C=CC(C[NH])CC(C=C)c1ccncc1 + [H] (hydrogen atom), 100.7
- C-C: [CH]=C (vinyl radical) + C=CC(C[CH]CN)c1ccncc1, 100.1
- C-H: C=CC([CH]C(C=C)c1ccncc1)CN + [H] (hydrogen atom), 99.8
- C-H: C=CC([CH]N)CC(C=C)c1ccncc1 + [H] (hydrogen atom), 92.5
- C-C: C=CC(CN)C[CH]c1ccncc1 + [CH]=C (vinyl radical), 88.3
- C-C: C=C[CH]CC(C=C)CN + [c]1ccncc1, 88.1
- C-N: [CH2]C(C=C)CC(C=C)c1ccncc1 + [NH2] (amino radical), 86.5
- C-H: C=C[C](CN)CC(C=C)c1ccncc1 + [H] (hydrogen atom), 84.3
- C-H: C=C[C](CC(C=C)CN)c1ccncc1 + [H] (hydrogen atom), 79.1
- C-C: C=C[CH]CN + [CH2]C(C=C)c1ccncc1, 77.2
- C-C: C=C[CH]CC(C=C)c1ccncc1 + [CH2]N, 68.8
- C-C: [CH2]C(C=C)CN + C=C[CH]c1ccncc1, 68.2

**C=CC(CO)CC(C=C)C1CO1**

- C-H: [CH]=CC(CC(C=C)CO)C1CO1 + [H] (hydrogen atom), 111.2
- C-H: [CH]=CC(CO)CC(C=C)C1CO1 + [H] (hydrogen atom), 110.8
- C-H: C=[C]C(CO)CC(C=C)C1CO1 + [H] (hydrogen atom), 107.9
- C-H: C=[C]C(CC(C=C)CO)C1CO1 + [H] (hydrogen atom), 107.6
- O-H: C=CC(C[O])CC(C=C)C1CO1 + [H] (hydrogen atom), 105.5
- C-H: C=CC(CO)CC(C=C)C1[CH]O1 + [H] (hydrogen atom), 103.3
- C-H: C=CC(CO)CC(C=C)[C]1CO1 + [H] (hydrogen atom), 102.9
- C-C: [CH]=C (vinyl radical) + C=CC(C[CH]CO)C1CO1, 98.9
- C-H: C=CC([CH]C(C=C)C1CO1)CO + [H] (hydrogen atom), 98.6
- C-C: C=CC(CO)C[CH]C1CO1 + [CH]=C (vinyl radical), 97.1
- C-O: [CH2]C(C=C)CC(C=C)C1CO1 + [OH] (hydroxyl radical), 95.3
- C-H: C=CC([CH]O)CC(C=C)C1CO1 + [H] (hydrogen atom), 93.4
- C-H: C=C[C](CC(C=C)CO)C1CO1 + [H] (hydrogen atom), 83.3
- C-H: C=C[C](CO)CC(C=C)C1CO1 + [H] (hydrogen atom), 82.8
- C-C: C=C[CH]CC(C=C)CO + [CH]1CO1, 81.1
- C-C: C=C[CH]CO + [CH2]C(C=C)C1CO1, 77.6
- C-C: [CH2]C(C=C)CO + C=C[CH]C1CO1, 73.9
- C-C: C=C[CH]CC(C=C)C1CO1 + [CH2]O, 72.7

**C=CC(CO)CC(C=C)CC(C)=O**

- C-H: [CH]=CC(CO)CC(C=C)CC(C)=O + [H] (hydrogen atom), 111.2
- C-H: [CH]=CC(CC(C)=O)CC(C=C)CO + [H] (hydrogen atom), 110.3
- C-H: C=[C]C(CO)CC(C=C)CC(C)=O + [H] (hydrogen atom), 108.1
- C-H: C=[C]C(CC(C)=O)CC(C=C)CO + [H] (hydrogen atom), 107.9
- O-H: C=CC(C[O])CC(C=C)CC(C)=O + [H] (hydrogen atom), 104.0
- C-C: [CH]=C (vinyl radical) + C=CC(C[CH]CO)CC(C)=O, 100.2
- C-H: C=CC([CH]C(C=C)CC(C)=O)CO + [H] (hydrogen atom), 99.4
- C-C: C=CC(CO)C[CH]CC(C)=O + [CH]=C (vinyl radical), 98.8
- C-H: [CH2]C(=O)CC(C=C)CC(C=C)CO + [H] (hydrogen atom), 96.1
- C-H: C=CC([CH]O)CC(C=C)CC(C)=O + [H] (hydrogen atom), 95.5
- C-O: [CH2]C(C=C)CC(C=C)CC(C)=O + [OH] (hydroxyl radical), 94.4
- C-H: C=CC([CH]C(C)=O)CC(C=C)CO + [H] (hydrogen atom), 91.6
- C-H: C=C[C](CC(C)=O)CC(C=C)CO + [H] (hydrogen atom), 85.0
- C-C: C=CC(CO)CC(C=C)C[C]=O + [CH3] (methyl radical), 84.6
- C-C: [CH2]C(C=C)CC(C=C)CO + C[C]=O (acetyl radical), 83.7
- C-H: C=C[C](CO)CC(C=C)CC(C)=O + [H] (hydrogen atom), 82.5
- C-C: C=C[CH]CO + [CH2]C(C=C)CC(C)=O, 76.8
- C-C: [CH2]C(C=C)CO + C=C[CH]CC(C)=O, 74.5
- C-C: C=C[CH]CC(C=C)CC(C)=O + [CH2]O, 72.8
- C-C: C=C[CH]CC(C=C)CO + [CH2]C(C)=O, 68.4

**C=CC(COC)CC(C=C)c1ccc(Cl)cc1**

- C-H: C=CC(COC)CC(C=C)c1c[c]c(Cl)cc1 + [H] (hydrogen atom), 114.2
- C-H: C=CC(COC)CC(C=C)c1[c]cc(Cl)cc1 + [H] (hydrogen atom), 112.8
- C-H: [CH]=CC(COC)CC(C=C)c1ccc(Cl)cc1 + [H] (hydrogen atom), 111.3
- C-H: [CH]=CC(CC(C=C)COC)c1ccc(Cl)cc1 + [H] (hydrogen atom), 110.8
- C-H: C=[C]C(CC(C=C)COC)c1ccc(Cl)cc1 + [H] (hydrogen atom), 108.0
- C-H: C=[C]C(COC)CC(C=C)c1ccc(Cl)cc1 + [H] (hydrogen atom), 107.9
- C-C: [CH]=C (vinyl radical) + C=CC(C[CH]COC)c1ccc(Cl)cc1, 100.4
- C-H: C=CC([CH]C(C=C)c1ccc(Cl)cc1)COC + [H] (hydrogen atom), 100.4
- C-Cl: C=CC(COC)CC(C=C)c1cc[c]cc1 + [Cl] (chlorine atom), 97.3
- C-H: [CH2]OCC(C=C)CC(C=C)c1ccc(Cl)cc1 + [H] (hydrogen atom), 96.3
- C-H: C=CC([CH]OC)CC(C=C)c1ccc(Cl)cc1 + [H] (hydrogen atom), 95.4
- C-C: C=C[CH]CC(C=C)COC + Clc1cc[c]cc1, 89.2
- C-C: C=CC(C[CH]c1ccc(Cl)cc1)COC + [CH]=C (vinyl radical), 87.5
- C-O: [CH2]C(C=C)CC(C=C)c1ccc(Cl)cc1 + C[O] (methoxy radical), 86.5
- C-H: C=C[C](COC)CC(C=C)c1ccc(Cl)cc1 + [H] (hydrogen atom), 83.6
- C-O: C=CC(C[O])CC(C=C)c1ccc(Cl)cc1 + [CH3] (methyl radical), 83.5
- C-H: C=C[C](CC(C=C)COC)c1ccc(Cl)cc1 + [H] (hydrogen atom), 78.2
- C-C: C=C[CH]COC + [CH2]C(C=C)c1ccc(Cl)cc1, 77.3
- C-C: C=C[CH]CC(C=C)c1ccc(Cl)cc1 + [CH2]OC, 72.4
- C-C: [CH2]C(C=C)COC + C=C[CH]c1ccc(Cl)cc1, 68.4

**C=CC(Cc1ccccc1)CC(C=C)C(F)(F)F**

- C-F: C=CC(Cc1ccccc1)CC(C=C)[C](F)F + [F] (fluorine atom), 128.0
- C-H: C=CC(Cc1cc[c]cc1)CC(C=C)C(F)(F)F + [H] (hydrogen atom), 112.4
- C-H: C=CC(Cc1[c]cccc1)CC(C=C)C(F)(F)F + [H] (hydrogen atom), 111.9
- C-H: C=CC(Cc1c[c]ccc1)CC(C=C)C(F)(F)F + [H] (hydrogen atom), 111.3
- C-H: [CH]=CC(CC(C=C)Cc1ccccc1)C(F)(F)F + [H] (hydrogen atom), 110.8
- C-H: [CH]=CC(Cc1ccccc1)CC(C=C)C(F)(F)F + [H] (hydrogen atom), 110.6
- C-H: C=[C]C(CC(C=C)Cc1ccccc1)C(F)(F)F + [H] (hydrogen atom), 109.2
- C-H: C=[C]C(Cc1ccccc1)CC(C=C)C(F)(F)F + [H] (hydrogen atom), 107.2
- C-C: [CH2]C(C=C)CC(C=C)C(F)(F)F + [c]1ccccc1 (phenyl radical), 102.7
- C-C: C=CC(C[CH]C(F)(F)F)Cc1ccccc1 + [CH]=C (vinyl radical), 100.3
- C-C: [CH]=C (vinyl radical) + C=CC(C[CH]Cc1ccccc1)C(F)(F)F, 98.6
- C-H: C=CC([CH]C(C=C)C(F)(F)F)Cc1ccccc1 + [H] (hydrogen atom), 98.5
- C-H: C=CC([CH]c1ccccc1)CC(C=C)C(F)(F)F + [H] (hydrogen atom), 90.4
- C-H: C=C[C](CC(C=C)Cc1ccccc1)C(F)(F)F + [H] (hydrogen atom), 86.2
- C-C: C=C[CH]CC(C=C)Cc1ccccc1 + F[C](F)F, 84.9
- C-H: C=C[C](Cc1ccccc1)CC(C=C)C(F)(F)F + [H] (hydrogen atom), 82.9
- C-C: [CH2]C(C=C)Cc1ccccc1 + C=C[CH]C(F)(F)F, 77.2
- C-C: C=C[CH]Cc1ccccc1 + [CH2]C(C=C)C(F)(F)F, 76.1
- C-C: C=C[CH]CC(C=C)C(F)(F)F + [CH2]c1ccccc1 (benzyl radical), 63.5

**C=CC(Cc1ccccc1)CC(C=C)C1CC1**

- C-H: C=CC(Cc1cc[c]cc1)CC(C=C)C1CC1 + [H] (hydrogen atom), 112.8
- C-H: C=CC(Cc1[c]cccc1)CC(C=C)C1CC1 + [H] (hydrogen atom), 112.6
- C-H: C=CC(Cc1c[c]ccc1)CC(C=C)C1CC1 + [H] (hydrogen atom), 112.3
- C-H: [CH]=CC(Cc1ccccc1)CC(C=C)C1CC1 + [H] (hydrogen atom), 111.3
- C-H: [CH]=CC(CC(C=C)Cc1ccccc1)C1CC1 + [H] (hydrogen atom), 111.3
- C-H: C=CC(Cc1ccccc1)CC(C=C)C1[CH]C1 + [H] (hydrogen atom), 108.7
- C-H: C=[C]C(Cc1ccccc1)CC(C=C)C1CC1 + [H] (hydrogen atom), 107.9
- C-H: C=[C]C(CC(C=C)Cc1ccccc1)C1CC1 + [H] (hydrogen atom), 107.3
- C-H: C=CC(Cc1ccccc1)CC(C=C)[C]1CC1 + [H] (hydrogen atom), 105.7
- C-C: [CH2]C(C=C)CC(C=C)C1CC1 + [c]1ccccc1 (phenyl radical), 103.6
- C-H: C=CC([CH]C(C=C)C1CC1)Cc1ccccc1 + [H] (hydrogen atom), 99.4
- C-C: [CH]=C (vinyl radical) + C=CC(C[CH]Cc1ccccc1)C1CC1, 98.9
- C-C: C=CC(C[CH]C1CC1)Cc1ccccc1 + [CH]=C (vinyl radical), 97.0
- C-H: C=CC([CH]c1ccccc1)CC(C=C)C1CC1 + [H] (hydrogen atom), 88.9
- C-C: C=C[CH]CC(C=C)Cc1ccccc1 + [CH]1CC1, 83.3
- C-H: C=C[C](Cc1ccccc1)CC(C=C)C1CC1 + [H] (hydrogen atom), 82.5
- C-H: C=C[C](CC(C=C)Cc1ccccc1)C1CC1 + [H] (hydrogen atom), 82.0
- C-C: C=C[CH]Cc1ccccc1 + [CH2]C(C=C)C1CC1, 75.5
- C-C: [CH2]C(C=C)Cc1ccccc1 + C=C[CH]C1CC1, 73.5
- C-C: C=C[CH]CC(C=C)C1CC1 + [CH2]c1ccccc1 (benzyl radical), 62.7